**Computed acidities (isolated molecules, 298.15 K, ±2 kJ/mol)**

**NCCC=CCF**

ion formed: atom; deprotonation enthalpy (kJ/mol)
[NH-]CCC=CCF: N; 1634.4

**NCCC=CCOS(=O)(=O)O**

NCCC=CCOS(=O)(=O)[O-]: O; 1340.6

**O=C(CC=CCCl)OO**

O=C([CH-]C=CCCl)OO: C; 1413.3
O=C(CC=CCCl)O[O-]: O; 1453.9